Relaxed molecules: calculated positions (Å); atoms in the order of the SMILES, hydrogens last

C=C[C@@H](N/C=C/c1ccc(F)cc1)C(=C)C

C3 [C@@H]: H20, N4, C14 clockwise seen from C2
C5=C6 E: N4 and C7 on opposite sides

atom x y z
C1 -3.825 0.432 2.560
C2 -3.141 1.052 1.600
C3 -1.769 0.632 1.155
N4 -1.857 0.217 -0.237
C5 -0.809 -0.449 -0.844
C6 0.437 -0.594 -0.360
C7 1.529 -1.234 -1.100
C8 1.532 -1.363 -2.495
C9 2.575 -1.993 -3.161
C10 3.635 -2.484 -2.421
F11 4.654 -3.086 -3.063
C12 3.687 -2.360 -1.047
C13 2.631 -1.733 -0.397
C14 -0.798 1.787 1.338
C15 -0.049 1.857 2.439
C16 -0.772 2.833 0.268
H17 -3.413 -0.426 3.075
H18 -4.805 0.770 2.861
H19 -3.567 1.911 1.094
H20 -1.436 -0.202 1.787
H21 -2.765 -0.136 -0.491
H22 -1.066 -0.846 -1.819
H23 0.675 -0.232 0.631
H24 0.722 -0.944 -3.077
H25 2.582 -2.089 -4.236
H26 4.536 -2.749 -0.503
H27 2.656 -1.635 0.680
H28 0.607 2.697 2.617
H29 -0.080 1.076 3.188
H30 -0.390 2.411 -0.662
H31 -1.774 3.210 0.058
H32 -0.140 3.667 0.563

C=CO[C@@H](/C=C/C#N)C(=C)C

C4 [C@@H]: H15, C5, C9 clockwise seen from O3
C5=C6 E: C4 and C7 on opposite sides

atom x y z
C1 1.205 1.187 -2.298
C2 0.048 1.540 -1.740
O3 -0.437 1.187 -0.521
C4 0.382 0.359 0.286
C5 -0.188 0.372 1.672
C6 -1.319 0.993 2.014
C7 -1.818 0.946 3.352
N8 -2.236 0.916 4.433
C9 0.441 -1.070 -0.216
C10 1.578 -1.761 -0.124
C11 -0.839 -1.643 -0.738
H12 1.917 0.525 -1.834
H13 1.433 1.577 -3.278
H14 -0.656 2.188 -2.241
H15 1.397 0.772 0.321
H16 0.372 -0.191 2.408
H17 -1.889 1.555 1.289
H18 2.487 -1.302 0.246
H19 1.627 -2.801 -0.413
H20 -1.153 -1.113 -1.637
H21 -1.640 -1.537 -0.004
H22 -0.717 -2.696 -0.977

Cc1ccc(CC(=O)SCO)cc1

atom x y z
C1 -1.343 -3.174 2.373
C2 -0.606 -2.281 1.417
C3 0.594 -1.672 1.776
C4 1.269 -0.840 0.887
C5 0.760 -0.602 -0.384
C6 1.470 0.324 -1.342
C7 0.671 1.598 -1.505
O8 -0.221 1.719 -2.318
S9 1.122 2.887 -0.387
C10 -0.208 4.054 -0.842
O11 -0.102 4.546 -2.138
C12 -0.443 -1.208 -0.751
C13 -1.113 -2.035 0.139
H14 -0.785 -3.303 3.298
H15 -2.318 -2.756 2.624
H16 -1.511 -4.158 1.938
H17 1.007 -1.849 2.760
H18 2.198 -0.374 1.188
H19 1.554 -0.129 -2.329
H20 2.466 0.558 -0.970
H21 -1.147 3.529 -0.674
H22 -0.115 4.885 -0.149
H23 -0.300 3.801 -2.718
H24 -0.856 -1.021 -1.733
H25 -2.044 -2.498 -0.162

CC#C/C=C\c1ccncc1

C4=C5 Z: C3 and C6 on the same side

atom x y z
C1 -3.337 -1.856 0.936
C2 -1.891 -1.715 1.061
C3 -0.692 -1.577 1.148
C4 0.717 -1.497 1.308
C5 1.564 -0.614 0.742
C6 1.286 0.489 -0.176
C7 0.014 0.879 -0.607
C8 -0.103 1.949 -1.484
N9 0.929 2.650 -1.962
C10 2.142 2.275 -1.549
C11 2.366 1.224 -0.673
H12 -3.593 -2.834 0.534
H13 -3.743 -1.097 0.269
H14 -3.818 -1.750 1.906
H15 1.150 -2.243 1.963
H16 2.612 -0.733 0.992
H17 -0.870 0.365 -0.266
H18 -1.082 2.261 -1.824
H19 2.976 2.846 -1.939
H20 3.377 0.975 -0.377

CO/C=C\C(=O)CC(N)=O

C3=C4 Z: O2 and C5 on the same side

atom x y z
C1 2.551 -1.596 1.275
O2 1.504 -0.879 0.627
C3 1.921 0.064 -0.231
C4 1.114 0.885 -0.922
C5 -0.353 0.965 -0.908
O6 -0.897 1.755 -1.666
C7 -1.114 0.066 0.042
C8 -2.623 0.188 0.197
N9 -3.291 0.900 -0.734
O10 -3.167 -0.391 1.120
H11 2.072 -2.352 1.886
H12 3.136 -0.929 1.907
H13 3.199 -2.073 0.540
H14 2.997 0.136 -0.359
H15 1.593 1.583 -1.592
H16 -0.685 0.163 1.038
H17 -0.905 -0.969 -0.240
H18 -2.769 1.468 -1.382
H19 -4.279 1.018 -0.600

C=CCOC/C=C/OC(F)(F)F

C6=C7 E: C5 and O8 on opposite sides

atom x y z
C1 -2.902 1.419 -2.190
C2 -2.369 0.346 -1.609
C3 -1.038 -0.227 -1.985
O4 -0.162 -0.328 -0.874
C5 0.306 0.930 -0.443
C6 1.166 0.762 0.762
C7 1.415 -0.418 1.305
O8 2.243 -0.488 2.421
C9 2.296 -1.685 3.026
F10 2.768 -2.641 2.220
F11 3.099 -1.582 4.067
F12 1.099 -2.096 3.450
H13 -3.875 1.792 -1.905
H14 -2.378 1.948 -2.976
H15 -2.902 -0.170 -0.819
H16 -1.153 -1.246 -2.351
H17 -0.579 0.375 -2.777
H18 -0.534 1.595 -0.207
H19 0.878 1.410 -1.248
H20 1.595 1.654 1.198
H21 1.028 -1.353 0.932

COc1ccc([C@@H]2N[C@@H]2CCO)cc1

atom x y z
C1 3.678 -2.499 1.813
O2 2.292 -2.777 1.802
C3 1.530 -2.066 0.930
C4 0.165 -2.367 0.933
C5 -0.693 -1.694 0.086
C6 -0.222 -0.704 -0.785
C7 -1.176 -0.007 -1.691
N8 -0.913 1.363 -2.157
C9 -2.020 1.111 -1.206
C10 -1.917 1.650 0.192
C11 -2.229 3.139 0.230
O12 -1.329 3.901 -0.559
C13 1.136 -0.423 -0.784
C14 2.019 -1.092 0.067
H15 4.108 -3.154 2.564
H16 4.130 -2.711 0.842
H17 3.871 -1.459 2.083
H18 -0.196 -3.128 1.610
H19 -1.750 -1.931 0.099
H20 -1.605 -0.634 -2.464
H21 -0.133 1.733 -1.621
H22 -2.996 1.218 -1.665
H23 -2.619 1.123 0.844
H24 -0.913 1.477 0.584
H25 -3.260 3.311 -0.094
H26 -2.132 3.520 1.245
H27 -1.428 3.622 -1.473
H28 1.532 0.322 -1.462
H29 3.069 -0.846 0.039

C[Si](C)(C)O/C=C/C=O

C6=C7 E: O5 and C8 on opposite sides

atom x y z
C1 1.302 1.366 0.695
Si2 0.851 0.118 -0.603
C3 1.195 -1.621 -0.051
C4 1.696 0.488 -2.208
O5 -0.778 0.271 -0.984
C6 -1.844 0.117 -0.198
C7 -1.867 -0.208 1.106
C8 -3.153 -0.322 1.775
O9 -3.295 -0.605 2.946
H10 0.799 1.187 1.645
H11 1.045 2.373 0.364
H12 2.377 1.341 0.879
H13 2.269 -1.765 0.081
H14 0.855 -2.336 -0.802
H15 0.709 -1.869 0.892
H16 2.780 0.430 -2.095
H17 1.399 -0.224 -2.979
H18 1.447 1.489 -2.559
H19 -2.777 0.286 -0.725
H20 -0.976 -0.389 1.689
H21 -4.034 -0.129 1.135